Computed bond strengths (isolated molecules, 298.15 K, ±0.6 kcal/mol)

CN(C)c1nccc(-c2cccs2)n1

bond: radicals formed | bond dissociation enthalpy (kcal/mol)
- C-N: methyl radical, [CH3] + C[N]c1nccc(-c2cccs2)n1 | 83.3
- C-H: [CH2]N(C)c1nccc(-c2cccs2)n1 + hydrogen atom, [H] | 91.1
- C-N: C[N]C + [c]1nccc(-c2cccs2)n1 | 103.3
- C-H: CN(C)c1n[c]cc(-c2cccs2)n1 + hydrogen atom, [H] | 106.0
- C-H: CN(C)c1nccc(-c2[c]ccs2)n1 + hydrogen atom, [H] | 115.1
- C-H: CN(C)c1nc[c]c(-c2cccs2)n1 + hydrogen atom, [H] | 115.3
- C-H: CN(C)c1nccc(-c2c[c]cs2)n1 + hydrogen atom, [H] | 115.4
- C-H: CN(C)c1nccc(-c2cc[c]s2)n1 + hydrogen atom, [H] | 117.4
- C-C: CN(C)c1n[c]ccn1 + [c]1cccs1 | 119.8

COC(CN)=NCc1ccc(C)cc1

- C-N: COC(=[N])CN + [CH2]c1ccc(C)cc1 | 67.0
- C-O: methyl radical, [CH3] + Cc1ccc(CN=C([O])CN)cc1 | 71.8
- C-N: [CH2]C(=NCc1ccc(C)cc1)OC + amino radical, [NH2] | 79.3
- C-H: COC([CH]N)=NCc1ccc(C)cc1 + hydrogen atom, [H] | 81.0
- C-H: COC(CN)=N[CH]c1ccc(C)cc1 + hydrogen atom, [H] | 81.4
- C-C: CO[C]=NCc1ccc(C)cc1 + [CH2]N | 87.1
- C-H: [CH2]c1ccc(CN=C(CN)OC)cc1 + hydrogen atom, [H] | 89.4
- C-C: [CH2]N=C(CN)OC + Cc1cc[c]cc1 | 92.9
- C-O: methoxy radical, C[O] + Cc1ccc(CN=[C]CN)cc1 | 95.6
- C-H: [CH2]OC(CN)=NCc1ccc(C)cc1 + hydrogen atom, [H] | 98.8
- N-H: COC(C[NH])=NCc1ccc(C)cc1 + hydrogen atom, [H] | 101.4
- C-C: COC(CN)=NCc1cc[c]cc1 + methyl radical, [CH3] | 103.4
- C-H: COC(CN)=NCc1c[c]c(C)cc1 + hydrogen atom, [H] | 112.3
- C-H: COC(CN)=NCc1[c]cc(C)cc1 + hydrogen atom, [H] | 113.0

FC(F)(F)OCCC(Br)Br

- C-Br: FC(F)(F)OCC[CH]Br + bromine atom, [Br] | 66.0
- C-C: [CH2]COC(F)(F)F + Br[CH]Br | 89.6
- C-C: [CH2]OC(F)(F)F + [CH2]C(Br)Br | 90.1
- C-H: FC(F)(F)OCC[C](Br)Br + hydrogen atom, [H] | 96.8
- C-H: FC(F)(F)O[CH]CC(Br)Br + hydrogen atom, [H] | 99.1
- C-O: [O]C(F)(F)F + [CH2]CC(Br)Br | 99.2
- C-H: FC(F)(F)OC[CH]C(Br)Br + hydrogen atom, [H] | 100.3
- C-O: F[C](F)F + [O]CCC(Br)Br | 104.9
- C-F: fluorine atom, [F] + F[C](F)OCCC(Br)Br | 128.2